## Bonds broken and formed, computed (gas phase, 298.15 K, bond dissociation enthalpies in kcal/mol, from a machine-learned potential, ±0.5 kcal/mol)

CCNC(=O)NCO + hydrogen chloride (Cl) → O=C(NCl)NCO + ethane (CC)
Broken: N-C in CCNC(=O)NCO 92.0, Cl-H in hydrogen chloride (Cl) 103.0
Formed: N-Cl in O=C(NCl)NCO 61.9, C-H in ethane (CC) 101.0
ΔH = 195.0 - 162.9 = 32.1 kcal/mol